Enthalpies of isomers (calculated, isolated molecules, 298.15 K, ±0.3 kcal/mol)

C2H4BFO3:

isomer: enthalpy above the lowest of these (kcal/mol)
O=C(F)CB(O)O: 0.0
O=C(CF)B(O)O: 28.6

C11H12N2O3:

CC(=O)NC/C=C/c1cccc([N+](=O)[O-])c1: 0.0
CC(=O)NC/C=C\c1cccc([N+](=O)[O-])c1: 1.6

C11H13FN2O2:

CO/C(Cc1ccc(F)cc1)=N/CC(N)=O: 0.0
CO/C(Cc1ccc(F)cc1)=N\CC(N)=O: 3.3

C14H28N2OS3Si:

CS[C@H]1CSC[C@H]2ON[C@@H]3CCS[C@@H]3C[C@]21[Si](C)(C)CN: 0.0
CS[C@H]1CSC[C@H]2ON[C@H]3CCS[C@@H]3C[C@@]21[Si](C)(C)CN: 0.5
CS[C@H]1CSC[C@H]2ON[C@@H]3CCS[C@H]3C[C@@]21[Si](C)(C)CN: 1.3
CS[C@H]1CSC[C@H]2ON[C@H]3CCS[C@@H]3C[C@]21[Si](C)(C)CN: 2.8

C8H7N5:

C(=N\c1nc[nH]n1)/c1cccnc1: 0.0
C(=N/c1nc[nH]n1)/c1cccnc1: 7.7

C5H12BBr:

CC(C)(C)CBBr: 0.0
CC(C)(C)BCBr: 24.4

C9H15NO:

CC/C=N/C(=O)CC1CCC1: 0.0
CC/C=N\C(=O)CC1CCC1: 1.6

C6H9BF2N4O3:

CCOB(O)c1nnn(C(F)F)c1/C=N/O: 0.0
CCOB(O)c1nnn(C(F)F)c1/C=N\O: 3.8